**Calculated geometry (gas phase, Å, at the energy minimum)**

27
C12H14S
C 0.93 -1.62 -0.23
H 3.67 0.72 0.19
H -4.10 -1.01 0.95
H 2.60 -1.05 1.10
C 2.12 -1.14 -1.05
H 1.63 1.88 -2.66
H 0.39 0.67 -2.28
C -3.40 2.02 2.14
C 2.28 0.31 -1.34
H -3.62 2.97 2.59
H -5.32 1.04 2.07
C 1.45 0.82 -2.48
H 1.69 0.27 -3.40
H 2.35 -1.78 -1.89
C -3.60 -0.11 1.26
H 0.47 -2.54 -0.56
C -4.26 1.00 1.86
H 2.78 -2.71 0.38
C 0.01 -0.64 0.36
C 3.08 1.10 -0.63
H 3.17 2.16 -0.86
C -2.25 0.09 1.09
C -1.31 -0.85 0.52
H -1.74 -1.80 0.19
H 0.44 0.30 0.68
C 2.34 -1.72 0.30
S -1.79 1.64 1.68
SMILES: C=C(C)[C@H]1C[C@H]1/C=C/c1cccs1

27
C12H14S
C -2.18 -1.02 0.77
C 0.24 0.98 -0.76
C -1.00 -3.19 2.57
C -0.77 -1.54 0.74
H -1.24 1.94 0.37
H 1.67 -1.51 2.03
H 1.69 -2.84 0.88
H -2.82 -1.33 1.58
C 0.57 2.07 -1.66
C 1.27 -2.51 1.84
H -0.94 0.11 2.17
H 1.61 -3.18 2.62
C -0.23 -2.46 1.76
C 0.73 4.21 -2.90
H -2.08 -3.16 2.50
H 0.58 5.22 -3.25
C -0.69 1.02 0.21
C -1.03 -0.10 1.11
H -0.35 -1.68 -0.25
S -0.23 3.60 -1.62
C 1.53 2.06 -2.63
H -0.57 -3.83 3.33
H 0.81 0.07 -0.91
H 2.32 3.47 -4.15
C 1.63 3.28 -3.34
H 2.15 1.19 -2.83
H -2.67 -0.87 -0.18
SMILES: C=C(C)[C@H]1C[C@@H]1/C=C/c1cccs1

24
C8H13BO2
H 1.61 4.01 -0.82
C -1.08 2.06 -1.04
O 1.19 1.93 0.22
C -2.01 1.51 0.03
C -1.47 0.58 -1.00
H -1.57 2.62 -1.82
H 0.17 -0.79 -1.48
C 0.67 -2.56 2.13
C -0.34 -1.04 0.54
H -1.00 -0.73 1.34
H -3.05 1.78 -0.03
H 2.21 -1.69 -0.54
B 0.34 2.57 -0.63
H 0.88 1.05 0.46
H 1.39 -3.32 2.41
C 1.61 -2.52 -0.17
C -0.48 -0.47 -0.67
H -2.15 0.30 -1.79
H -0.03 -2.23 2.88
H 2.28 -3.28 0.22
O 0.74 3.77 -1.14
H 1.07 -2.94 -1.03
H -1.62 1.44 1.03
C 0.65 -2.06 0.88
SMILES: C=C(C)/C=C/[C@H]1C[C@H]1B(O)O

24
C8H13BO2
H 0.93 -0.92 -0.46
H 1.40 -3.09 0.47
O -0.40 3.96 -0.64
H 1.88 2.73 -0.02
C 0.34 -0.35 0.24
H -1.29 -4.03 2.45
C 0.42 1.69 -1.33
H 2.46 1.12 -0.65
C -0.39 -0.99 1.17
C 0.33 -3.30 0.40
H -0.97 4.70 -0.89
C 0.38 1.11 0.09
H -0.98 -0.40 1.87
H -0.20 1.68 0.81
O -1.18 3.18 -2.71
C 1.62 1.76 -0.42
H -1.15 2.44 -3.32
C -0.46 -2.43 1.34
H 0.47 0.94 -2.10
H -1.79 -2.33 2.98
H 0.03 -3.13 -0.63
B -0.41 2.98 -1.59
H 0.18 -4.36 0.64
C -1.22 -2.96 2.31
SMILES: C=C(C)/C=C/[C@H]1C[C@@H]1B(O)O

24
C8H13BO2
O -0.52 3.20 0.93
H 1.49 -4.18 1.19
H -0.05 3.89 1.41
H 1.06 -3.12 2.65
H -0.50 -0.41 -1.36
H 1.24 -1.73 -1.23
O 1.25 3.60 -0.54
C 1.08 -3.25 1.58
C -0.44 1.78 -1.16
H 1.67 3.32 -1.35
C 0.62 -2.30 0.75
H -2.42 1.03 -1.86
C 0.09 -1.07 1.34
B 0.12 2.89 -0.23
H -0.08 1.77 -2.18
H 0.15 -1.06 2.42
H -0.34 -2.51 -1.16
H 1.12 -3.47 -0.96
C -1.85 1.26 -0.98
H -0.76 0.81 1.47
C -0.45 0.03 0.78
C 0.66 -2.51 -0.74
H -2.41 1.68 -0.15
C -0.71 0.35 -0.63
SMILES: C=C(C)/C=C\[C@H]1C[C@H]1B(O)O

24
C8H13BO2
H 2.26 0.45 0.61
C 0.31 -0.03 2.39
H -0.68 -0.52 0.51
H -1.27 3.62 1.62
O -2.56 0.74 1.94
H -0.74 -2.10 -0.96
C 1.42 -0.02 0.10
C -0.64 -1.43 -1.82
H -3.44 1.13 1.97
H 0.66 2.00 1.63
C 1.33 -1.49 -3.30
O -2.00 3.00 1.73
H 2.69 -0.33 -1.49
H -1.10 -1.92 -2.68
B -1.59 1.70 1.80
H -0.44 -0.57 2.95
C 1.67 -0.47 -1.14
C 0.19 -0.02 0.90
C 0.81 -1.14 -2.11
H 2.37 -1.28 -3.53
H -1.19 -0.52 -1.60
H 1.31 -0.07 2.80
H 0.74 -1.98 -4.05
C -0.12 1.25 1.71
SMILES: C=C(C)/C=C\[C@H]1C[C@@H]1B(O)O